# Reaction enthalpies from bond strengths, calculated (isolated molecules, 298.15 K, bond dissociation enthalpies in kJ/mol, from a machine-learned potential, ±2 kJ/mol)

C=C(C)C1NC(=O)C1S + chlorine (ClCl) → C=C(CCl)C1NC(=O)C1S + hydrogen chloride (Cl); broken C-H in C=C(C)C1NC(=O)C1S 373, Cl-Cl in chlorine (ClCl) 242; formed C-Cl in C=C(CCl)C1NC(=O)C1S 298, H-Cl in hydrogen chloride (Cl) 431; ΔH 615 - 729 = -114 kJ/mol